**Reaction thermochemistry, computed (gas phase, 298.15 K, ±3 kJ/mol)**

reaction,reaction enthalpy (kJ/mol),ΔG (kJ/mol)
CC(=O)Nc1cscc1S + water (O) → acetic acid (CC(=O)O) + Nc1cscc1S,16,10
CC(=O)Nc1cscc1S + chlorine (ClCl) → CC(=O)Nc1csc(Cl)c1S + hydrogen chloride (Cl),-104,-103
CC(=O)Nc1cscc1S + methane (C) → ethane (CC) + O=CNc1cscc1S,37,37
CC(=O)Nc1cscc1S + chlorine (ClCl) → CC(=O)Nc1c(S)csc1Cl + hydrogen chloride (Cl),-87,-86
O=[N+]([O-])c1ccc(N2CC2OC(F)(F)F)cc1 + chlorine (ClCl) → O=[N+]([O-])c1ccc(N2CC2(Cl)OC(F)(F)F)cc1 + hydrogen chloride (Cl),-104,-100
O=[N+]([O-])c1ccc(N2CC2OC(F)(F)F)cc1 + chlorine (ClCl) → O=[N+]([O-])c1ccc(N2CC2OC(F)(F)F)c(Cl)c1 + hydrogen chloride (Cl),-113,-109
O=[N+]([O-])c1ccc(N2CC2OC(F)(F)F)cc1 + 3 hydrogen ([H][H]) → Nc1ccc(N2CC2OC(F)(F)F)cc1 + 2 water (O),-453,-440
O=[N+]([O-])c1ccc(N2CC2OC(F)(F)F)cc1 + chlorine (ClCl) → O=[N+]([O-])c1ccc(N2CC2OC(F)(F)F)cc1Cl + hydrogen chloride (Cl),-91,-88
O=C([SiH3])C=CCO + hydrogen cyanide (C#N) → N#CC(O)([SiH3])C=CCO,-54,-6
O=C([SiH3])C=CCO + bromine (BrBr) → O=C([SiH3])C(Br)C(Br)CO,-114,-63
O=C([SiH3])C=CCO + methane (C) → C=CC(=O)[SiH3] + ethanol (CCO),20,12
O=C([SiH3])C=CCO + water (O) → O=C([SiH3])CC(O)CO,-51,-2
OCc1ccc(C2CC2)o1 → O=Cc1ccc(C2CC2)o1 + hydrogen ([H][H]),58,23
OCc1ccc(C2CC2)o1 + chlorine (ClCl) → OCc1ccc(C2(Cl)CC2)o1 + hydrogen chloride (Cl),-116,-113
OCc1ccc(C2CC2)o1 + chlorine (ClCl) → OCc1ccc(C2CC2Cl)o1 + hydrogen chloride (Cl),-117,-115
OCc1ccc(C2CC2)o1 + hydrogen ([H][H]) → CC(C)c1ccc(CO)o1,-158,-125
C#Cc1cc(C(C)(C)C)n[nH]1 + methane (C) → acetylene (C#C) + Cc1cc(C(C)(C)C)n[nH]1,29,26
C#Cc1cc(C(C)(C)C)n[nH]1 + hydrogen ([H][H]) → C=Cc1cc(C(C)(C)C)n[nH]1,-175,-139
C#Cc1cc(C(C)(C)C)n[nH]1 + chlorine (ClCl) → C#Cc1cc(C(C)(C)CCl)n[nH]1 + hydrogen chloride (Cl),-121,-118
C#Cc1cc(C(C)(C)C)n[nH]1 + nitric acid (O[N+](=O)[O-]) → C#Cc1[nH]nc(C(C)(C)C)c1[N+](=O)[O-] + water (O),-99,-90
CC#CC1OC1C#N + methane (C) → C#CC1OC1C#N + ethane (CC),35,36
CC#CC1OC1C#N + chlorine (ClCl) → N#CC1OC1C#CCCl + hydrogen chloride (Cl),-96,-92
CC#CC1OC1C#N + water (O) → CC#CC1OC1C(N)=O,-99,-51
CC#CC1OC1C#N + chlorine (ClCl) → CC#CC1(Cl)OC1C#N + hydrogen chloride (Cl),-113,-110
CCCC=NCBr + chlorine (ClCl) → ClCCCC=NCBr + hydrogen chloride (Cl),-124,-119
CCCC=NCBr + hydrogen chloride (Cl) → CCCC=NCCl + hydrogen bromide (Br),9,8
CCCC=NCBr + hydrogen ([H][H]) → CCCCNCBr,-111,-75
CCCC=NCBr + chlorine (ClCl) → CCCC=NC(Cl)Br + hydrogen chloride (Cl),-118,-114